Conformers, computed (isolated molecules, atoms numbered as in the SMILES, hydrogens last, machine-learned potential, ±0.1 kcal/mol):

C=C(/C=C/S(C)(=O)=O)CO:

| conformer | shape | energy above the lowest (kcal/mol) |
| --- | --- | --- |
| 1 | C1-C2-C3-C4 -178°; C3-C4-S5-C6 -115°; C1-C2-C9-O10 118°; C2-C9-O10-H20 -60° | 0.00 |
| 2 | C1-C2-C3-C4 176°; C3-C4-S5-C6 -115°; C1-C2-C9-O10 -121°; C2-C9-O10-H20 56° | 0.32 |
| 3 | C1-C2-C3-C4 178°; C3-C4-S5-C6 113°; C1-C2-C9-O10 4°; C2-C9-O10-H20 70° | 0.60 |
| 4 | C1-C2-C3-C4 178°; C3-C4-S5-C6 -113°; C1-C2-C9-O10 4°; C2-C9-O10-H20 68° | 0.79 |
| 5 | C1-C2-C3-C4 -178°; C3-C4-S5-C6 -112°; C1-C2-C9-O10 119°; C2-C9-O10-H20 -179° | 0.99 |

C=C(/C=C\S(C)(=O)=O)CO:

| conformer | shape | energy above the lowest (kcal/mol) |
| --- | --- | --- |
| 1 | C1-C2-C3-C4 81°; C3-C4-S5-C6 -86°; C1-C2-C9-O10 -137°; C2-C9-O10-H20 46°; hydrogen bond O10-H···O8 1.95 Å | 0.00 |
| 2 | C1-C2-C3-C4 -164°; C3-C4-S5-C6 175°; C1-C2-C9-O10 -110°; C2-C9-O10-H20 -93°; hydrogen bond O10-H···O7 1.91 Å | 0.27 |
| 3 | C1-C2-C3-C4 67°; C3-C4-S5-C6 156°; C1-C2-C9-O10 -124°; C2-C9-O10-H20 42°; hydrogen bond O10-H···O8 2.05 Å | 0.38 |
| 4 | C1-C2-C3-C4 158°; C3-C4-S5-C6 -65°; C1-C2-C9-O10 117°; C2-C9-O10-H20 93°; hydrogen bond O10-H···O7 1.91 Å | 0.63 |
| 5 | C1-C2-C3-C4 95°; C3-C4-S5-C6 -82°; C1-C2-C9-O10 -38°; C2-C9-O10-H20 -67°; hydrogen bond O10-H···O8 2.17 Å | 1.47 |

C=C(/C=C\S(C)(=O)=O)OC(F)(F)F:

| conformer | shape | energy above the lowest (kcal/mol) |
| --- | --- | --- |
| 1 | C1-C2-C3-C4 -42°; C3-C4-S5-C6 -56°; C1-C2-O9-C10 106°; C2-O9-C10-F11 61° | 0.00 |
| 2 | C1-C2-C3-C4 -43°; C3-C4-S5-C6 -55°; C1-C2-O9-C10 100°; C2-O9-C10-F11 176° | 0.02 |
| 3 | C1-C2-C3-C4 161°; C3-C4-S5-C6 83°; C1-C2-O9-C10 -30°; C2-O9-C10-F11 73° | 0.28 |
| 4 | C1-C2-C3-C4 -42°; C3-C4-S5-C6 -54°; C1-C2-O9-C10 4°; C2-O9-C10-F11 -62° | 0.38 |

C=C(/C=C/S(C)(=O)=O)c1ccc(F)cc1:

| conformer | shape | energy above the lowest (kcal/mol) |
| --- | --- | --- |
| 1 | C1-C2-C3-C4 -171°; C3-C4-S5-C6 -116°; C1-C2-C9-C10 -127° | 0.00 |
| 2 | C1-C2-C3-C4 169°; C3-C4-S5-C6 -117°; C1-C2-C9-C10 127° | 0.37 |
| 3 | C1-C2-C3-C4 -40°; C3-C4-S5-C6 -111°; C1-C2-C9-C10 -30° | 2.01 |
| 4 | C1-C2-C3-C4 -39°; C3-C4-S5-C6 115°; C1-C2-C9-C10 -30° | 2.04 |
| 5 | C1-C2-C3-C4 -31°; C3-C4-S5-C6 113°; C1-C2-C9-C10 42° | 2.90 |